Tautomers (calculated, isolated molecules, 298.15 K, ±1.2 to 3 kJ/mol)

tautomer A: tautomer B | ΔH (A to B) (kJ/mol) | ΔG (A to B) (kJ/mol)
CCC(O)C(=O)OC[N+](=O)[O-]: CCC(=O)C(O)OC[N+](=O)[O-] | 40.6 | 38.9
CCC(O)C(=O)OC[N+](=O)[O-]: CCC(O)=C(O)OC=[N+]([O-])O | 152.7 | 151.6
CCC(O)C(=O)OC[N+](=O)[O-]: CC=C(O)C(O)OC[N+](=O)[O-] | 89.1 | 90.1
CCC(O)C(=O)OC[N+](=O)[O-]: CCC(=O)C(O)OC=[N+]([O-])O | 103.7 | 100.8
CN(C)c1nc(S)cc(Cc2ccccc2)n1: CN(C)C1=NC(=Cc2ccccc2)CC(S)=N1 | 87.1 | 88.3
CN(C)c1nc(S)cc(Cc2ccccc2)n1: CN(C)C1=NC(S)=CC(=Cc2ccccc2)N1 | 72.9 | 72.8
CN(C)c1nc(S)cc(Cc2ccccc2)n1: CN(C)C1=NC(=Cc2ccccc2)CC(=S)N1 | 62.1 | 66.7
CN(C)c1nc(S)cc(Cc2ccccc2)n1: CN(C)C1=NC(=S)CC(=Cc2ccccc2)N1 | 80.9 | 82.3
O=C(O)CC=CCBr: OC(O)=CC=CCBr | 81.8 | 81.7
C=CCSCOC(C)=O: C=CCSCOC(=C)O | 106.2 | 109.1
CC(CC[N+](=O)[O-])c1ccccc1: CC(CC=[N+]([O-])O)c1ccccc1 | 51.5 | 50.8
O=[N+]([O-])CCC(Cl)C1CC1: [O-][N+](O)=CCC(Cl)C1CC1 | 47.3 | 45.9
CC(CC(=O)O)[N+](=O)[O-]: CC(C=C(O)O)[N+](=O)[O-] | 84.6 | 88.0
CC(CC(=O)O)[N+](=O)[O-]: CC(CC(=O)O)=[N+]([O-])O | 50.9 | 47.0
CC(CC(=O)O)[N+](=O)[O-]: CC(C=C(O)O)=[N+]([O-])O | 92.3 | 94.5
C=Cc1ccc2c(OC(C)=O)c[nH]c2c1: C=Cc1ccc2c(OC(=C)O)c[nH]c2c1 | 113.9 | 115.3
CC(=O)NCOC(=O)c1cccc(CO)c1: C=C(O)NCOC(=O)c1cccc(CO)c1 | 101.2 | 104.6
CC(=O)NCOC(=O)c1cccc(CO)c1: CC(O)=NCOC(=O)c1cccc(CO)c1 | 60.5 | 62.8
CC(=O)Nc1cc(C#N)ccn1: CC(O)=Nc1cc(C#N)ccn1 | 26.6 | 30.5
CC(=O)Nc1cc(C#N)ccn1: C=C(O)N=c1cc(C#N)cc[nH]1 | 140.8 | 144.9
CC(=O)Nc1cc(C#N)ccn1: CC(=O)N=c1cc(C#N)cc[nH]1 | 38.4 | 40.6
CC(=O)Nc1cc(C#N)ccn1: C=C(O)Nc1cc(C#N)ccn1 | 92.1 | 95.9
CN=CC(N)=O: CN=CC(=N)O | 43.9 | 47.2